Calculated acidities (gas phase, 298.15 K, ±0.02 eV)

N#CNc1nnno1:

{"ion_formed": "N#C[N-]c1nnno1", "atom": "N", "deprotonation_enthalpy_ev": 13.269}

ONc1nnsc1CS:

{"ion_formed": "ONc1nnsc1C[S-]", "atom": "S", "deprotonation_enthalpy_ev": 14.343}
{"ion_formed": "O[N-]c1nnsc1CS", "atom": "N", "deprotonation_enthalpy_ev": 14.912}
{"ion_formed": "[O-]Nc1nnsc1CS", "atom": "O", "deprotonation_enthalpy_ev": 15.208}

CC(CC=O)CN(C)C:

{"ion_formed": "CC([CH-]C=O)CN(C)C", "atom": "C", "deprotonation_enthalpy_ev": 15.709}

C=Cc1cccnc1S:

{"ion_formed": "C=Cc1cccnc1[S-]", "atom": "S", "deprotonation_enthalpy_ev": 14.646}